Distorted molecules, computed positions (Å) and forces (eV/Å, ±0.009). Atoms in the order of the SMILES, hydrogens last

COC(=O)CCCc1ccc(C)cc1:

Energy above the relaxed shape: 0.54 eV

30
positions, forces
C 3.05 3.15 0.08 -0.73 1.18 -0.91
O 2.41 2.07 0.73 1.42 -0.02 0.12
C 1.16 2.30 1.10 -0.19 -1.57 -0.28
O 0.57 3.29 0.83 -0.81 1.23 0.08
C 0.60 1.08 1.81 -0.54 0.52 1.27
C -0.94 1.15 1.96 1.33 -1.49 1.15
C -1.66 1.00 0.68 -0.09 0.75 -1.70
C -1.29 -0.24 -0.07 -0.51 -1.95 -0.60
C -1.76 -1.55 0.39 1.08 3.32 -1.44
C -1.41 -2.65 -0.34 -0.37 -1.15 0.69
C -0.62 -2.65 -1.47 0.88 1.80 0.63
C -0.23 -3.91 -2.14 0.98 0.24 -0.16
C -0.12 -1.40 -1.88 -0.56 0.53 -0.44
C -0.52 -0.18 -1.27 -0.75 -2.27 2.10
H 3.04 4.09 0.64 -0.12 -0.48 0.26
H 2.51 3.40 -0.86 0.33 -0.29 0.38
H 4.07 2.89 -0.14 0.32 -0.46 0.01
H 0.92 0.16 1.33 0.08 0.07 -0.25
H 1.07 1.07 2.82 -0.31 0.01 -0.62
H -1.22 0.32 2.63 0.12 0.47 -0.26
H -1.20 2.06 2.43 -0.25 0.84 0.43
H -2.73 1.03 0.84 -0.32 -0.06 0.13
H -1.43 1.87 0.03 -0.14 -0.36 0.31
H -2.41 -1.58 1.23 -0.14 -0.22 0.44
H -1.74 -3.59 0.07 -0.16 -0.48 -0.16
H -0.16 -4.75 -1.48 -0.09 -0.29 0.36
H 0.73 -3.81 -2.66 -0.01 0.05 0.07
H -0.95 -4.10 -2.88 -0.94 -0.65 -1.05
H 0.51 -1.32 -2.75 0.06 -0.17 0.02
H -0.17 0.76 -1.58 0.44 0.91 -0.61

C=C(C)/N=C\C=C/F:

Energy above the relaxed shape: 6.82 eV

16
positions, forces
C -0.94 -1.44 1.01 -0.80 1.58 0.10
C -1.20 -0.29 0.41 0.23 3.60 1.16
C -1.70 0.98 1.09 -17.00 -24.19 -0.06
N -1.00 -0.01 -0.95 4.56 -1.24 -1.11
C 0.30 -0.02 -1.36 -1.53 1.74 1.10
C 1.62 0.16 -0.58 -10.16 -2.35 3.07
C 2.76 -0.05 -1.05 9.45 2.99 -1.21
F 3.01 0.22 -2.41 -0.26 -1.08 1.94
H -1.32 -1.57 2.00 0.42 -0.55 0.41
H -0.42 -2.06 0.37 0.63 -2.31 -0.55
H -2.85 1.15 0.47 3.17 -0.14 1.43
H -1.41 1.71 1.15 10.55 22.33 1.06
H -2.30 0.73 2.19 2.19 0.44 -2.77
H 0.46 0.13 -2.38 -0.26 0.09 -1.92
H 1.19 -0.09 0.42 2.00 0.74 0.07
H 3.82 0.27 -0.29 -3.18 -1.66 -2.71